**Proton affinities, computed (gas phase, 298.15 K, ±0.5 kcal/mol)**

**NC(=O)CC(=O)Cc1ccc(N)cc1**

ion formed	atom	proton affinity (kcal/mol)
NC(=[OH+])CC(=O)Cc1ccc(N)cc1	O	220.3
NC(=O)CC(=O)Cc1ccc([NH3+])cc1	N	213.8

**NC(=O)CC(=O)Cc1ccccc1**

ion formed	atom	proton affinity (kcal/mol)
NC(=[OH+])CC(=O)Cc1ccccc1	O	217.5

**NCC(=O)CC=O**

ion formed	atom	proton affinity (kcal/mol)
[NH3+]CC(=O)CC=O	N	218.5

**NCC(=O)CCc1ccccc1**

ion formed	atom	proton affinity (kcal/mol)
[NH3+]CC(=O)CCc1ccccc1	N	224.6

**NCC(=O)COC(F)(F)F**

ion formed	atom	proton affinity (kcal/mol)
[NH3+]CC(=O)COC(F)(F)F	N	212.8

**NCC(=O)CON=O**

ion formed	atom	proton affinity (kcal/mol)
[NH3+]CC(=O)CON=O	N	215.1

**NCC(=O)C[N+](=O)[O-]**

ion formed	atom	proton affinity (kcal/mol)
[NH3+]CC(=O)C[N+](=O)[O-]	N	210.1

**NCC(=O)Cc1ccc(F)cc1**

ion formed	atom	proton affinity (kcal/mol)
[NH3+]CC(=O)Cc1ccc(F)cc1	N	218.7